# Calculated bond dissociation enthalpies (isolated molecules, 298.15 K, ±3 kJ/mol)

## C#CC1(C(F)(F)F)CSCCC1N

bond	radicals formed	bond dissociation enthalpy (kJ/mol)
C-C	[C]#C + NC1CCSC[C]1C(F)(F)F	501
C-C	C#C[C]1CSCCC1N + F[C](F)F	347
C-F	C#CC1([C](F)F)CSCCC1N + [F]	527
C-N	C#CC1(C(F)(F)F)[CH]CCSC1 + [NH2]	364
C-H	[C]#CC1(C(F)(F)F)CSCCC1N + [H]	559
C-H	C#CC1(C(F)(F)F)[CH]SCCC1N + [H]	396
C-H	C#CC1(C(F)(F)F)CS[CH]CC1N + [H]	391
C-H	C#CC1(C(F)(F)F)CSC[CH]C1N + [H]	416
C-H	C#CC1(C(F)(F)F)CSCC[C]1N + [H]	388
N-H	C#CC1(C(F)(F)F)CSCCC1[NH] + [H]	426

## C#CC1(C(F)(F)N=Cc2ccc(S(C)(=O)=O)o2)CCCCO1

bond	radicals formed	bond dissociation enthalpy (kJ/mol)
C-C	[C]#C + CS(=O)(=O)c1ccc(C=NC(F)(F)[C]2CCCCO2)o1	492
C-C	C#C[C]1CCCCO1 + CS(=O)(=O)c1ccc(C=N[C](F)F)o1	257
C-F	C#CC1([C](F)N=Cc2ccc(S(C)(=O)=O)o2)CCCCO1 + [F]	422
C-N	C#CC1([C](F)F)CCCCO1 + CS(=O)(=O)c1ccc(C=[N])o1	369
C-C	[CH]=NC(F)(F)C1(C#C)CCCCO1 + CS(=O)(=O)c1cc[c]o1	493
C-S	C#CC1(C(F)(F)N=Cc2cc[c]o2)CCCCO1 + C[S](=O)=O	357
C-S	C#CC1(C(F)(F)N=Cc2ccc([S](=O)=O)o2)CCCCO1 + [CH3]	306
C-H	[C]#CC1(C(F)(F)N=Cc2ccc(S(C)(=O)=O)o2)CCCCO1 + [H]	557
C-H	C#CC1(C(F)(F)N=[C]c2ccc(S(C)(=O)=O)o2)CCCCO1 + [H]	426
C-H	C#CC1(C(F)(F)N=Cc2[c]cc(S(C)(=O)=O)o2)CCCCO1 + [H]	504
C-H	C#CC1(C(F)(F)N=Cc2c[c]c(S(C)(=O)=O)o2)CCCCO1 + [H]	509
C-H	C#CC1(C(F)(F)N=Cc2ccc(S([CH2])(=O)=O)o2)CCCCO1 + [H]	435
C-H	C#CC1(C(F)(F)N=Cc2ccc(S(C)(=O)=O)o2)[CH]CCCO1 + [H]	424
C-H	C#CC1(C(F)(F)N=Cc2ccc(S(C)(=O)=O)o2)C[CH]CCO1 + [H]	417
C-H	C#CC1(C(F)(F)N=Cc2ccc(S(C)(=O)=O)o2)CC[CH]CO1 + [H]	420
C-H	C#CC1(C(F)(F)N=Cc2ccc(S(C)(=O)=O)o2)CCC[CH]O1 + [H]	408